Calculated tautomeric equilibria (gas phase, 298.15 K, ±1.9 kJ/mol)

tautomer A,tautomer B,ΔH (A to B) (kJ/mol),ΔG (A to B) (kJ/mol),B at equilibrium (%)
C=CN1CCC(Br)CC1=O,C=CN1CCC(Br)C=C1O,78.6,78.4,<1